Bonds broken and formed (computed, isolated molecules, 298.15 K, bond dissociation enthalpies in kcal/mol, machine-learned potential, ±0.7 kcal/mol)

C=CCNC(=O)c1cccc(-c2ccccc2)c1 + C -> C=CC + CNC(=O)c1cccc(-c2ccccc2)c1: ΔH 3.7 kcal/mol
  broken: C-C in C=CCNC(=O)c1cccc(-c2ccccc2)c1 93.4, C-H in C 104.7
  formed: C-C in C=CC 101.1, C-H in CNC(=O)c1cccc(-c2ccccc2)c1 93.3